Bonds broken and formed, calculated (isolated molecules, 298.15 K, bond dissociation enthalpies in kcal/mol, machine-learned potential, ±0.5 kcal/mol)

COC(=O)C1CCCCC1OC + OO -> COO + COC(=O)C1CCCCC1O: ΔH -5.2 kcal/mol
  broken: O-C in COC(=O)C1CCCCC1OC 87.6, O-O in OO 50.1
  formed: O-O in COO 44.1, C-O in COC(=O)C1CCCCC1O 98.8

C=CCC(O)CCl + [H][H] -> C=C + CC(O)CCl: ΔH -7.8 kcal/mol
  broken: C-C in C=CCC(O)CCl 101.4, H-H in [H][H] 104.1
  formed: C-H in C=C 110.5, C-H in CC(O)CCl 102.8

CC(=S)OCc1ccco1 + O -> Oc1ccco1 + COC(C)=S: ΔH 11.2 kcal/mol
  broken: C-C in CC(=S)OCc1ccco1 110.0, O-H in O 118.6
  formed: C-O in Oc1ccco1 118.0, C-H in COC(C)=S 99.4

C=CC(=O)CC#N + ClCl -> C=CCl + N#CCC(=O)Cl: ΔH -22.7 kcal/mol
  broken: C-C in C=CC(=O)CC#N 97.2, Cl-Cl in ClCl 57.8
  formed: C-Cl in C=CCl 94.6, C-Cl in N#CCC(=O)Cl 83.1